Calculated positions (Å), relaxed positions (Å), forces (eV/Å, ±0.009) and work on the way back, half of force times distance (eV), distorted molecules. Atoms in the order of the SMILES, hydrogens last

## CC(=O)OCOC(=N)CC=O

atom x y z x0 y0 z0 Fx Fy Fz work
C1 3.154 -0.134 -1.197 3.050 -0.121 -1.156 -7.602 3.024 -3.292 0.347
C2 1.824 -0.986 -0.693 1.898 -0.950 -0.684 2.411 -1.829 -0.090 0.056
O3 1.916 -1.848 0.202 1.934 -1.793 0.170 -0.496 2.346 -1.663 0.087
O4 0.744 -0.816 -1.477 0.768 -0.626 -1.370 1.405 1.449 0.213 0.166
C5 -0.531 -1.383 -0.939 -0.389 -1.346 -1.000 7.493 -5.311 -4.460 0.570
O6 -0.856 -0.813 0.062 -0.938 -0.832 0.192 -3.524 4.881 11.455 0.843
C7 -1.699 0.398 0.145 -1.679 0.300 0.082 2.858 -5.033 -3.949 0.400
N8 -2.105 0.614 -0.974 -1.945 0.816 -1.040 -3.248 7.266 -3.572 0.592
C9 -2.000 0.750 1.425 -2.059 0.782 1.453 -4.445 4.186 3.286 0.244
C10 -0.912 1.191 2.213 -0.836 1.193 2.246 5.735 3.569 5.561 0.313
O11 -0.744 2.312 2.874 -0.743 2.260 2.798 -1.748 -4.535 -3.339 0.244
H12 2.784 1.025 -0.914 2.810 0.934 -1.047 1.216 -2.871 -1.123 0.221
H13 3.288 -0.244 -2.379 3.223 -0.311 -2.213 -0.211 0.279 2.875 0.236
H14 3.906 -0.350 -0.610 3.934 -0.369 -0.581 3.885 -1.372 2.567 0.105
H15 -0.114 -2.396 -0.795 -0.138 -2.378 -0.782 -1.255 -0.075 0.526 0.018
H16 -1.055 -1.293 -1.746 -1.084 -1.230 -1.822 -3.733 0.334 -4.615 0.240
H17 -2.597 1.774 -0.990 -2.505 1.653 -0.922 1.307 -4.564 0.096 0.340
H18 -2.533 -0.068 1.869 -2.530 -0.049 1.985 -0.025 -0.641 0.564 0.027
H19 -2.768 1.656 1.463 -2.749 1.619 1.400 1.351 -1.832 -0.467 0.061
H20 -0.017 0.476 2.366 -0.025 0.448 2.291 -1.372 0.728 -0.578 0.017

Sum of the work: 5.125 eV. Energy above the relaxed shape: 5.291 eV

## C#CCCC(=O)NCC#CC

atom x y z x0 y0 z0 Fx Fy Fz work
C1 0.517 3.062 2.123 0.493 3.008 1.939 -1.688 -0.062 -2.484 0.250
C2 -0.154 3.045 1.107 -0.276 3.121 1.018 -2.092 0.554 -0.948 0.191
C3 -1.221 3.137 -0.032 -1.214 3.200 -0.102 3.743 13.551 2.831 0.341
C4 -1.652 1.996 -0.477 -1.681 1.811 -0.544 -4.758 -12.367 -4.621 1.368
C5 -0.644 1.188 -1.395 -0.528 1.045 -1.157 -11.673 -9.027 18.131 2.126
O6 0.067 1.527 -2.062 0.105 1.485 -2.103 14.125 6.974 -15.038 0.430
N7 -0.247 -0.430 -0.507 -0.249 -0.158 -0.605 14.559 7.253 -21.683 2.034
C8 0.866 -1.113 -1.085 0.890 -0.926 -1.079 0.690 8.969 -1.725 0.842
C9 0.942 -2.158 -0.326 0.989 -2.185 -0.347 1.705 -1.661 0.735 0.055
C10 1.096 -3.139 0.254 1.061 -3.219 0.270 0.995 -7.621 4.773 0.326
C11 1.267 -4.486 1.008 1.161 -4.477 1.005 -3.963 1.156 -5.590 0.224
H12 1.337 2.897 2.692 1.175 2.929 2.749 1.721 -0.187 1.727 -0.093
H13 -0.698 3.884 -0.884 -0.731 3.688 -0.947 -1.019 -2.275 1.800 0.183
H14 -2.123 4.053 0.232 -2.074 3.803 0.189 2.364 -2.992 -0.081 0.434
H15 -1.933 1.199 0.343 -2.119 1.272 0.295 0.256 1.744 -1.502 0.076
H16 -2.443 1.850 -1.333 -2.441 1.918 -1.317 0.283 1.452 2.032 0.066
H17 -0.774 -0.477 0.052 -0.695 -0.438 0.249 -16.062 -3.192 18.061 1.082
H18 0.885 -1.303 -2.111 0.773 -1.110 -2.146 -1.131 -0.566 -1.866 0.041
H19 1.818 -0.278 -1.149 1.805 -0.344 -0.959 -1.697 -2.191 0.904 0.169
H20 2.082 -4.411 1.596 2.042 -4.482 1.644 2.408 -0.462 2.000 0.016
H21 0.292 -4.695 1.435 0.283 -4.625 1.631 0.299 0.079 0.933 0.093
H22 1.251 -5.246 0.136 1.231 -5.317 0.317 0.934 0.872 1.611 0.105

Sum of the work: 10.359 eV. Energy above the relaxed shape: 11.129 eV